Proton affinities (computed, isolated molecules, 298.15 K, machine-learned potential, ±2 kJ/mol)

CSc1cc(C(C)=O)n[nH]1:

{"ion_formed": "CSc1cc(C(C)=O)[nH+][nH]1", "atom": "N", "proton_affinity_kj_per_mol": 899.9}
{"ion_formed": "CSc1cc(C(C)=[OH+])n[nH]1", "atom": "O", "proton_affinity_kj_per_mol": 879.1}
{"ion_formed": "C[SH+]c1cc(C(C)=O)n[nH]1", "atom": "S", "proton_affinity_kj_per_mol": 781.7}

CSc1cc(C(C)C)n[nH]1:

{"ion_formed": "CSc1cc(C(C)C)[nH+][nH]1", "atom": "N", "proton_affinity_kj_per_mol": 934.9}
{"ion_formed": "C[SH+]c1cc(C(C)C)n[nH]1", "atom": "S", "proton_affinity_kj_per_mol": 805.3}

CSc1cc(C=O)n[nH]1:

{"ion_formed": "CSc1cc(C=O)[nH+][nH]1", "atom": "N", "proton_affinity_kj_per_mol": 885.0}
{"ion_formed": "CSc1cc(C=[OH+])n[nH]1", "atom": "O", "proton_affinity_kj_per_mol": 850.9}
{"ion_formed": "C[SH+]c1cc(C=O)n[nH]1", "atom": "S", "proton_affinity_kj_per_mol": 773.2}

CSc1cc(CN)[nH]n1:

{"ion_formed": "CSc1cc(CN)[nH][nH+]1", "atom": "N", "proton_affinity_kj_per_mol": 943.9}
{"ion_formed": "CSc1cc(C[NH3+])[nH]n1", "atom": "N", "proton_affinity_kj_per_mol": 886.3}
{"ion_formed": "C[SH+]c1cc(CN)[nH]n1", "atom": "S", "proton_affinity_kj_per_mol": 860.6}

CSc1cc(Cl)[nH]n1:

{"ion_formed": "CSc1cc(Cl)[nH][nH+]1", "atom": "N", "proton_affinity_kj_per_mol": 892.6}
{"ion_formed": "C[SH+]c1cc(Cl)[nH]n1", "atom": "S", "proton_affinity_kj_per_mol": 824.9}

CSc1cc(N(C)C)[nH]n1:

{"ion_formed": "CSc1cc(N(C)C)[nH][nH+]1", "atom": "N", "proton_affinity_kj_per_mol": 967.7}
{"ion_formed": "CSc1cc([NH+](C)C)[nH]n1", "atom": "N", "proton_affinity_kj_per_mol": 890.0}
{"ion_formed": "C[SH+]c1cc(N(C)C)[nH]n1", "atom": "S", "proton_affinity_kj_per_mol": 866.3}

CSc1cc(NC(C)=O)[nH]n1:

{"ion_formed": "CSc1cc(NC(C)=O)[nH][nH+]1", "atom": "N", "proton_affinity_kj_per_mol": 944.4}
{"ion_formed": "C[SH+]c1cc(NC(C)=O)[nH]n1", "atom": "S", "proton_affinity_kj_per_mol": 854.1}
{"ion_formed": "CSc1cc(NC(C)=[OH+])[nH]n1", "atom": "O", "proton_affinity_kj_per_mol": 845.4}

CSc1cc(OC(C)=O)[nH]n1:

{"ion_formed": "CSc1cc(OC(C)=O)[nH][nH+]1", "atom": "N", "proton_affinity_kj_per_mol": 929.3}
{"ion_formed": "C[SH+]c1cc(OC(C)=O)[nH]n1", "atom": "S", "proton_affinity_kj_per_mol": 846.7}
{"ion_formed": "CSc1cc(OC(C)=[OH+])[nH]n1", "atom": "O", "proton_affinity_kj_per_mol": 794.9}